## Geometry, computed (isolated molecules, Å, at the energy minimum)

18
C6H4F2N4O2
H 3.20 -0.96 0.87
H 3.20 0.68 1.54
C -0.75 -0.45 0.89
C -2.09 0.39 -1.18
N -1.37 -1.17 -2.55
F -1.24 0.65 1.51
C -1.24 -0.43 -0.53
C 2.97 0.08 0.66
N -0.83 -1.37 -1.44
N -3.42 2.48 -0.46
C -2.82 1.55 -0.78
O -2.20 -0.02 -2.44
H 3.57 0.44 -0.17
C 1.52 0.27 0.31
O 1.12 1.08 -0.50
F -1.26 -1.52 1.53
N 0.65 -0.54 1.01
H 0.99 -1.15 1.73

Structure: CC(=O)NC(F)(F)c1nnoc1C#N

29
C9H15BrN3P
H 2.88 -0.52 2.86
C 0.01 0.45 -2.29
C -1.43 -1.30 -1.18
H -1.44 -2.22 -0.60
H 0.67 -2.90 -1.85
N 2.64 -1.38 1.01
C -0.16 2.80 1.60
H -1.07 0.61 3.20
C 0.00 -0.86 -1.50
H -0.88 3.58 1.85
N 1.18 0.25 1.95
Br 1.05 3.56 0.28
C -1.80 0.72 2.41
H -0.50 1.26 -1.77
C 0.79 -0.68 -0.20
H 1.67 -1.69 -2.63
H -1.96 -1.49 -2.12
P -1.03 1.36 0.87
H 1.03 0.76 -2.51
H -2.28 -0.24 2.21
H -0.50 0.29 -3.24
H -1.99 -0.53 -0.64
H -2.58 1.42 2.72
C 0.65 -1.94 -2.36
N 1.88 -1.44 -0.08
H 0.44 2.53 2.46
C 0.43 0.20 0.85
H 0.06 -2.05 -3.27
C 2.25 -0.55 1.97

Structure: C[P@@](CBr)c1ncnnc1C(C)(C)C